# Computed electron affinities of radicals (isolated molecules, 298.15 K, from a machine-learned potential, ±2 kJ/mol)

| radical | anion | electron affinity (kJ/mol) |
| --- | --- | --- |
| N[CH]C(=O)NC[SiH3] | N[CH-]C(=O)NC[SiH3] | 96.6 |
| COC(=O)[CH]NC(=O)c1cccc(S)c1 | COC(=O)[CH-]NC(=O)c1cccc(S)c1 | 182.1 |
| C#C[C]1CC(CO)OC1=O | C#C[C-]1CC(CO)OC1=O | 216.4 |
| COC(=O)CNC(=O)c1cccc([S])c1 | COC(=O)CNC(=O)c1cccc([S-])c1 | 253.7 |
| C#CC1CC(C[O])OC1=O | C#CC1CC(C[O-])OC1=O | 265.1 |
| NCC(=O)[N]C[SiH3] | NCC(=O)[N-]C[SiH3] | 273.3 |
| COC(=O)C[N]C(=O)c1cccc(S)c1 | COC(=O)C[N-]C(=O)c1cccc(S)c1 | 325.5 |
| [C]#CC1CC(CO)OC1=O | [C-]#CC1CC(CO)OC1=O | 336.6 |